Bonds broken and formed, calculated (gas phase, 298.15 K, bond dissociation enthalpies in kJ/mol, machine-learned potential, ±2 kJ/mol):

CS(=O)(=O)c1c[nH]c(CN)n1 + ClCl (chlorine) -> CS(=O)(=O)c1c[nH]c(CCl)n1 + NCl
Broken: C-N in CS(=O)(=O)c1c[nH]c(CN)n1 321, Cl-Cl in ClCl (chlorine) 242
Formed: C-Cl in CS(=O)(=O)c1c[nH]c(CCl)n1 300, N-Cl in NCl 256
ΔH = 563 - 556 = 7 kJ/mol